## Heats of reaction (computed, gas phase, 298.15 K, ±0.5 kcal/mol)

| reaction | type | ΔH (kcal/mol) |
| --- | --- | --- |
| Cc1cccnc1C + chlorine, ClCl = Cc1ccc(Cl)nc1C + hydrogen chloride, Cl | chlorination of the aromatic ring | -31.0 |
| FC=CCBr + hydrogen, [H][H] = FCCCBr | hydrogenation of the C=C bond | -30.3 |